Bond lengths and angles of SCOCCCl (computed, gas phase, atoms numbered as in the SMILES, hydrogens last)

bond: length (Å)
S1-C2: 1.820
C2-O3: 1.396
O3-C4: 1.411
C4-C5: 1.503
C5-Cl6: 1.782

angle: value (degrees)
S1-C2-O3: 115.1
C2-O3-C4: 113.5
O3-C4-C5: 108.5
C4-C5-Cl6: 111.8